Reaction thermochemistry (calculated, isolated molecules, 298.15 K, from a machine-learned potential, ±2 kJ/mol)

reaction	type	reaction enthalpy (kJ/mol)	ΔG (kJ/mol)	log10 K
CC(C)CC(Br)CN = CC(C)CC=CN + Br	loss of hydrogen bromide	59	13	-2.3
CC(C)CC(Br)CN + Cl = CC(C)CC(Cl)CN + Br	exchange of bromine for chlorine	8	8	-1.4
CC(C)CCCN + C = CC(C)C + CCCN	exchange of groups with methane	9	4	-0.7
CC(C)CCCN + ClCl = CC(C)CC(Cl)CN + Cl	chlorination of a saturated carbon	-139	-134	23.6
CC(CN)B(O)O + ClCl = NCC(CCl)B(O)O + Cl	chlorination of a saturated carbon	-123	-120	21.0
CC(CN)B(O)O + C = CC(C)B(O)O + CN	exchange of groups with methane	44	32	-5.7
CC(CN)C(C)(C)C + ClCl = CC(C)(C)C(C)(Cl)CN + Cl	chlorination of a saturated carbon	-137	-133	23.3
CC(CN)C(C)(C)C + ClCl = CC(C(N)Cl)C(C)(C)C + Cl	chlorination of a saturated carbon	-149	-145	25.4
CC(CN)C(N)=O + ClCl = CC(C(N)=O)C(N)Cl + Cl	chlorination of a saturated carbon	-146	-144	25.2
CC(CN)C(N)=O + C = CC(C)C(N)=O + CN	exchange of groups with methane	29	17	-2.9
CC(CN)C1CO1 + C = CC(C)C1CO1 + CN	exchange of groups with methane	19	11	-1.9
CC(CN)C1CO1 + C = CC + NCCC1CO1	exchange of groups with methane	18	15	-2.7
CC(CN)CC#N + ClCl = N#CCC(CN)CCl + Cl	chlorination of a saturated carbon	-117	-114	20.0
CC(CN)CC#N + C = CC(C)CC#N + CN	exchange of groups with methane	22	15	-2.6
CC(CN)CC(=O)O + ClCl = CC(CN)C(Cl)C(=O)O + Cl	chlorination of a saturated carbon	-111	-104	18.3
CC(CN)CC(=O)O + ClCl = CC(CC(=O)O)C(N)Cl + Cl	chlorination of a saturated carbon	-150	-146	25.6